Isomers (computed, gas phase, 298.15 K)

C13H14ClNO2 (±0.012 eV)

isomer: enthalpy above the lowest of these (eV)
O=C(Cc1ccc(Cl)cc1)O/N=C\C1CCC1: 0.000
O=C(Cc1ccc(Cl)cc1)O/N=C/C1CCC1: 0.011

C12H19N3O2 (±0.012 eV)

CC(=O)N[C@@H]1C[C@@H]2C[C@@]23[C@@H](C(N)=O)CC[C@H]3N1: 0.000
CC(=O)N[C@@H]1C[C@@H]2C[C@]23[C@H](CC[C@@H]3C(N)=O)N1: 0.319
CC(=O)N[C@@H]1C[C@@H]2C[C@@]23[C@H](CC[C@@H]3C(N)=O)N1: 1.593
CC(=O)N[C@@H]1C[C@@H]2C[C@@]23[C@H](CC[C@H]3C(N)=O)N1: 1.615

C5H11NO4S (±0.02 eV)

CC(=O)N[C@@H](O)CS(C)(=O)=O: 0.000
C[S@@](=O)[C@@](N)(O)CCC(=O)O: 0.181
CC(=O)O[C@@](N)(O)C[S@@](C)=O: 0.227
CC(=O)NCC(O)(O)[S@@](C)=O: 0.258
CC(=O)OC[C@@H](N)S(C)(=O)=O: 0.334
CC(=O)C[C@@](N)(O)S(C)(=O)=O: 0.430
CS(=O)(=O)CC(=O)C[C@@H](N)O: 0.599
CS(=O)(=O)CC(=O)[C@@H](O)CN: 0.786
COC(=O)[C@@](N)(O)C[S@](C)=O: 0.855
CS(=O)(=O)C[C@@](N)(O)[C@H]1CO1: 1.660
C[C@@H](CCS(C)(=O)=O)[N+](=O)[O-]: 3.028
C[C@@H](CC[N+](=O)[O-])S(C)(=O)=O: 3.102

C10H11F3 (±0.01 eV)

C#CC[C@@H]1C=CCC[C@H]1C(F)(F)F: 0.000
C#CC[C@@H]1C=CCC[C@@H]1C(F)(F)F: 0.040

C8H10ClF3O2 (±0.03 eV)

O=C[C@@H]1CCCC[C@@]1(Cl)OC(F)(F)F: 0.000
C=C[C@@H](CCl)OC/C=C\OC(F)(F)F: 1.756

C11H18O (±0.01 eV)

CC#C[C@H]1CC[C@H](CCO)CC1: 0.000
CC#C[C@H]1CC[C@@H](CCO)CC1: 0.007